Calculated positions (Å), relaxed molecules. Atoms in no particular order

atom x y z
C1 -0.581 0.919 0.344
C2 -0.711 -0.261 1.262
H3 1.667 -3.478 0.537
H4 -2.562 1.065 -0.482
H5 0.822 3.610 -1.442
C6 1.915 -2.530 0.065
O7 1.186 -1.467 0.685
C8 -1.555 1.454 -0.454
H9 -0.185 -0.079 2.199
S10 -1.033 -2.695 -0.040
C11 0.220 2.835 -0.999
H12 2.959 -2.281 0.212
C13 -0.140 -1.509 0.631
S14 0.905 1.762 0.146
H15 1.667 -2.582 -0.992
C16 -1.096 2.555 -1.226
H17 -1.713 3.111 -1.915
H18 -1.763 -0.430 1.472

SMILES: COC(=S)Cc1cccs1


atom x y z
O1 0.098 -1.517 -0.324
H2 -0.422 -3.466 -0.312
H3 -1.986 2.686 -0.377
C4 0.975 -0.598 0.173
H5 1.817 -1.006 0.721
H6 1.586 1.354 0.396
H7 -0.575 2.993 0.636
H8 0.063 1.957 -1.567
C9 0.283 -2.818 0.199
C10 -1.176 2.210 0.172
C11 0.824 0.710 -0.023
H12 0.085 -2.841 1.273
C13 -0.322 1.341 -0.751
H14 1.299 -3.174 0.013
H15 -0.936 0.562 -1.201
H16 -1.609 1.607 0.969

SMILES: CC/C=C\OC


atom x y z
H1 0.786 0.870 1.577
C2 0.793 0.378 -0.462
H3 -0.898 -1.828 -0.486
C4 -0.911 -0.777 2.803
C5 -1.084 0.780 -1.838
N6 -0.575 3.930 -0.530
H7 -1.702 0.658 -0.946
H8 -0.788 1.014 0.822
H9 0.666 -2.828 2.061
H10 -1.221 -1.727 3.239
C11 0.103 0.390 0.875
O12 2.117 0.183 -0.302
H13 2.801 1.088 -2.036
C14 2.893 0.148 -1.496
H15 -2.291 2.383 -2.664
H16 3.915 -0.011 -1.170
H17 -1.788 -0.133 2.732
H18 -0.199 -0.307 3.485
H19 -1.549 -2.670 0.921
H20 -0.624 2.340 -3.252
H21 1.395 -2.125 0.615
C22 -1.256 2.203 -2.376
H23 -2.218 -1.110 0.447
C24 -0.874 3.189 -1.365
C25 0.948 -1.891 1.580
C26 -1.296 -1.687 0.520
C27 -0.281 -0.999 1.429
H28 1.710 -1.407 2.192
H29 -1.457 0.090 -2.594
H30 2.563 -0.660 -2.145
N31 0.320 0.515 -1.634

SMILES: CO/C(CC(C)(C)C)=N/CCC#N


atom x y z
H1 1.937 -0.318 0.216
C2 -0.318 -1.653 1.259
N3 1.232 2.337 -1.726
C4 -0.624 -0.216 1.184
O5 0.738 -2.752 -1.836
H6 0.235 -3.545 0.445
O7 -0.946 -1.409 -1.528
C8 -0.701 1.676 -0.458
C9 -1.414 0.315 2.129
H10 -1.842 -0.300 2.908
H11 -0.290 -2.074 2.256
C12 0.002 0.639 0.150
N13 -0.094 -2.190 -1.134
C14 -0.054 -2.521 0.281
H15 -1.748 1.834 -0.240
H16 2.933 1.222 -1.436
H17 -0.583 3.292 -1.864
H18 -1.645 1.370 2.134
C19 -0.049 2.486 -1.377
C20 1.335 0.469 -0.216
C21 1.897 1.337 -1.145

SMILES: C=C(/C=C\[N+](=O)[O-])c1ccncc1